## Vibrations of COc1ccc(C#CCCC#N)cc1, C12H11NO, computed (gas phase, harmonic)

Harmonic vibrations (cm^-1): 4, 33, 43, 78, 95, 120, 163, 217, 247, 276, 298, 331, 376, 418, 427, 474, 491, 516, 540, 549, 651, 672, 731, 768, 818, 825, 848, 947, 956, 980, 995, 1032, 1039, 1045, 1081, 1126, 1183, 1193, 1210, 1213, 1278, 1286, 1299, 1322, 1328, 1334, 1389, 1446, 1480, 1481, 1493, 1508, 1517, 1553, 1616, 1660, 2298, 2300, 3024, 3057, 3078, 3094, 3098, 3128, 3162, 3197, 3198, 3213, 3225
Zero-point energy: 520.8 kJ/mol
Entropy at 298.15 K (vibrations below 60 cm^-1 counted as 60): 490.4 J/(mol K)
Rotational constants (GHz): 3.666, 0.186, 0.181